## Tautomers, calculated (gas phase, 298.15 K, ±0.016 eV)

| tautomer A | tautomer B | ΔH (A to B) (eV) | ΔG (A to B) (eV) | B at equilibrium (%) |
| --- | --- | --- | --- | --- |
| NCC=C(O)OCF | NCCC(=O)OCF | -0.888 | -0.908 | >99 |